## Computed conformers (gas phase, atoms numbered as in the SMILES, hydrogens last, ±0.1 kcal/mol)

### O/N=C\Cc1nn[nH]n1

| conformer | shape | relative energy (kcal/mol) |
| --- | --- | --- |
| 1 | H10-O1-N2-C3 -180°; N2-C3-C4-C5 174°; C3-C4-C5-N6 41° | 0.00 |
| 2 | H10-O1-N2-C3 -180°; N2-C3-C4-C5 -180°; C3-C4-C5-N6 -124° | 0.29 |

### O/N=C/Cc1nnon1

| conformer | shape | relative energy (kcal/mol) |
| --- | --- | --- |
| 1 | H10-O1-N2-C3 -179°; N2-C3-C4-C5 -122°; C3-C4-C5-N6 -60° | 0.00 |
| 2 | H10-O1-N2-C3 180°; N2-C3-C4-C5 -6°; C3-C4-C5-N6 -77° | 0.13 |

### O/N=C/Cc1nnsn1

| conformer | shape | relative energy (kcal/mol) |
| --- | --- | --- |
| 1 | H10-O1-N2-C3 -180°; N2-C3-C4-C5 -121°; C3-C4-C5-N6 -68° | 0.00 |
| 2 | H10-O1-N2-C3 -180°; N2-C3-C4-C5 -2°; C3-C4-C5-N6 -87° | 0.30 |

### O/N=C\Cc1nnsn1

| conformer | shape | relative energy (kcal/mol) |
| --- | --- | --- |
| 1 | H10-O1-N2-C3 179°; N2-C3-C4-C5 -177°; C3-C4-C5-N6 -161° | 0.00 |
| 2 | H10-O1-N2-C3 -180°; N2-C3-C4-C5 173°; C3-C4-C5-N6 44° | 0.16 |

### O/N=C/N(C[C@H]1CCCc2nncnc2N1)c1ncccn1

| conformer | shape | relative energy (kcal/mol) |
| --- | --- | --- |
| 1 | H23-O1-N2-C3 -179°; N2-C3-N4-C5 2°; C3-N4-C5-C6 -83°; N4-C5-C6-C7 163°; C3-N4-C17-N18 -8°; hydrogen bond N16-H···N22 2.10 Å | 0.00 |
| 2 | H23-O1-N2-C3 -180°; N2-C3-N4-C5 2°; C3-N4-C5-C6 -84°; N4-C5-C6-C7 162°; C3-N4-C17-N18 -9°; hydrogen bond N16-H···N22 2.08 Å | 0.00 |
| 3 | H23-O1-N2-C3 174°; N2-C3-N4-C5 -10°; C3-N4-C5-C6 97°; N4-C5-C6-C7 166°; C3-N4-C17-N18 1°; hydrogen bond N16-H···N2 2.13 Å | 0.45 |
| 4 | H23-O1-N2-C3 179°; N2-C3-N4-C5 -5°; C3-N4-C5-C6 99°; N4-C5-C6-C7 -54°; C3-N4-C17-N18 -2°; hydrogen bond N16-H···N22 2.03 Å | 1.66 |
| 5 | H23-O1-N2-C3 -168°; N2-C3-N4-C5 9°; C3-N4-C5-C6 -91°; N4-C5-C6-C7 -53°; C3-N4-C17-N18 -170°; hydrogen bond N16-H···N2 2.00 Å | 2.33 |

### O/N=C\N(C[C@H]1CCCc2nncnc2N1)c1ncccn1

| conformer | shape | relative energy (kcal/mol) |
| --- | --- | --- |
| 1 | H23-O1-N2-C3 -176°; N2-C3-N4-C5 -34°; C3-N4-C5-C6 -51°; N4-C5-C6-C7 -177°; C3-N4-C17-N18 -11° | 0.00 |
| 2 | H23-O1-N2-C3 177°; N2-C3-N4-C5 36°; C3-N4-C5-C6 -106°; N4-C5-C6-C7 159°; C3-N4-C17-N18 10°; hydrogen bond N16-H···N22 2.01 Å | 0.61 |
| 3 | H23-O1-N2-C3 -175°; N2-C3-N4-C5 -44°; C3-N4-C5-C6 131°; N4-C5-C6-C7 171°; C3-N4-C17-N18 -22°; hydrogen bond N16-H···O1 2.12 Å | 2.41 |